Computed proton affinities of CC1COC(C)C1 (gas phase, 298.15 K, from a machine-learned potential, ±0.4 kcal/mol):

ion formed       atom  proton affinity (kcal/mol)
CC1C[OH+]C(C)C1  O     202.4